**Geometry (calculated, isolated molecules, Å, at the energy minimum)**

19
C6H9NO2Si
H 0.214 -0.048 3.223
C -0.355 1.303 -1.707
C 0.263 -0.291 2.163
N -0.786 -1.968 0.762
H 1.183 -0.844 1.972
H -1.620 -2.387 0.392
H -0.866 2.135 1.390
H 1.677 -1.014 -2.853
C 0.095 0.561 -2.843
Si 0.328 1.303 1.174
C 1.054 -0.277 -2.381
H -0.247 0.638 -3.859
H -0.008 -1.844 0.139
C -0.951 -1.114 1.814
C 0.361 0.874 -0.631
O -2.001 -1.023 2.421
H 1.543 2.048 1.558
O 1.235 -0.113 -1.045
H -1.119 2.061 -1.687

Structure: NC(=O)C[SiH2]c1ccco1

18
C4H6BF3O4
B 0.960 -0.902 2.139
F -2.145 -0.733 -0.863
F -2.221 1.404 -0.592
O 1.802 -1.039 3.194
C 1.428 0.017 0.940
H 2.385 -0.295 0.521
H -0.736 -1.352 1.326
C -0.607 0.588 -2.103
H -0.624 1.454 -2.758
O -0.241 -1.532 2.130
O 1.401 1.575 -1.247
H 1.541 1.059 1.240
C -1.976 0.440 -1.485
H 1.436 -1.602 3.879
O 0.410 -0.075 -0.084
H -0.414 -0.302 -2.700
F -2.917 0.519 -2.431
C 0.517 0.776 -1.108

Structure: O=C(CC(F)(F)F)OCB(O)O

29
C7H12F3N2O3PS
O -1.260 -1.296 -1.811
C 0.114 0.045 -0.528
H 1.808 0.354 0.876
C -0.601 2.052 2.281
H -1.190 2.961 2.365
H -0.634 -4.868 -2.315
S -0.995 1.531 -0.432
H 1.414 -2.386 -2.000
H 0.795 0.143 -1.368
O 1.188 2.686 0.752
P -0.881 -2.540 -2.846
H -1.224 -1.286 0.133
F 1.882 4.653 0.200
C 0.948 4.004 0.869
C 0.120 1.750 1.007
H -1.157 0.941 4.964
H 1.304 -3.249 -3.548
N -0.501 -1.244 -0.582
H -1.981 -4.160 -1.424
H 1.196 -1.489 -3.528
C -0.954 -3.995 -1.745
O -1.294 1.640 4.320
C 0.937 -2.394 -2.979
H 0.338 -0.319 1.606
F -0.247 4.362 0.393
C 0.722 0.353 0.842
H -0.308 -3.878 -0.876
F 0.994 4.415 2.140
N -0.534 1.213 3.234

Structure: CP(C)ON[C@@H]1C[C@@](/C=N/O)(OC(F)(F)F)S1

21
C9H10ClN
C -0.594 -1.550 0.050
C 0.371 -2.569 2.012
H 0.606 -3.452 2.588
C 0.023 1.107 -1.641
C -0.241 -0.287 0.523
C 0.407 2.470 -2.116
C 0.414 -0.176 1.749
N -1.398 0.804 -1.442
C -0.287 -2.684 0.792
H 0.687 0.803 2.121
H -0.567 -3.660 0.421
H 1.227 -1.212 3.440
H 0.337 2.558 -3.197
H -0.213 3.232 -1.649
C -0.514 0.936 -0.271
H -1.121 -1.628 -0.891
H -1.951 1.648 -1.547
Cl 2.102 2.835 -1.682
C 0.719 -1.311 2.490
H -0.597 1.850 0.308
H 0.590 0.285 -2.060

Structure: ClC[C@@H]1N[C@H]1c1ccccc1

14
C4H6N2O2
N 0.823 0.447 -2.047
H 1.905 0.658 -0.296
C 0.912 0.342 -0.613
C -0.393 -0.460 0.750
H -1.046 1.383 -0.241
O -1.982 -0.265 2.358
O -1.195 -2.249 1.920
H 1.020 1.389 -2.355
C -0.213 0.960 0.315
N -1.252 -1.039 1.751
H 0.118 1.656 1.083
H 0.880 -2.016 -0.212
H -0.105 0.205 -2.370
C 0.529 -1.011 -0.043

Structure: N[C@@H]1C=C([N+](=O)[O-])C1